Bond lengths and angles (computed, isolated molecules, atoms numbered as in the SMILES, hydrogens last):

ON[C@@H]1CCCNC1

bond	length (Å)
O1-N2	1.441
N2-C3	1.458
C3-C4	1.522
C4-C5	1.525
C5-C6	1.526
C6-N7	1.458
N7-C8	1.457
C8-C3	1.525

angle	value (degrees)
O1-N2-C3	107.6
N2-C3-C4	108.4
N2-C3-C8	110.1
C4-C3-C8	110.1
C3-C4-C5	110.2
C4-C5-C6	110.3
C5-C6-N7	113.8
C6-N7-C8	111.9
N7-C8-C3	113.6

ON[C@@H]1CCCN[C@@H]1/C(F)=N\c1nnc[nH]1

bond	length (Å)
O1-N2	1.439
N2-C3	1.462
C3-C4	1.526
C4-C5	1.527
C5-C6	1.525
C6-N7	1.462
N7-C8	1.455
C8-C9	1.498
C9-F10	1.337
C9=N11	1.260
N11-C12	1.379
C12:N13	1.314
N13:N14	1.382
N14:C15	1.306
C15:N16	1.358
C8-C3	1.543
N16:C12	1.361

angle	value (degrees)
O1-N2-C3	107.2
N2-C3-C4	109.2
N2-C3-C8	109.9
C4-C3-C8	108.0
C3-C4-C5	112.3
C4-C5-C6	110.4
C5-C6-N7	113.3
C6-N7-C8	110.3
N7-C8-C9	110.0
N7-C8-C3	113.7
C9-C8-C3	111.9
C8-C9-F10	113.1
C8-C9-N11	131.6
F10-C9-N11	115.3

ON[C@@H]1CCCN[C@H]1/C(F)=N/c1nnc[nH]1

bond	length (Å)
O1-N2	1.440
N2-C3	1.460
C3-C4	1.524
C4-C5	1.525
C5-C6	1.518
C6-N7	1.462
N7-C8	1.460
C8-C9	1.497
C9-F10	1.324
C9=N11	1.263
N11-C12	1.385
C12:N13	1.312
N13:N14	1.381
N14:C15	1.307
C15:N16	1.356
C8-C3	1.529
N16:C12	1.365

angle	value (degrees)
O1-N2-C3	108.6
N2-C3-C4	115.4
N2-C3-C8	108.9
C4-C3-C8	110.1
C3-C4-C5	110.4
C4-C5-C6	110.2
C5-C6-N7	109.5
C6-N7-C8	111.2
N7-C8-C9	109.8
N7-C8-C3	109.0
C9-C8-C3	110.2
C8-C9-F10	113.8
C8-C9-N11	122.5
F10-C9-N11	123.6

ON[C@@H]1CCCO[C@H]1Oc1cnnc(B(O)O)c1

bond	length (Å)
O1-N2	1.438
N2-C3	1.458
C3-C4	1.522
C4-C5	1.524
C5-C6	1.516
C6-O7	1.426
O7-C8	1.399
C8-O9	1.404
O9-C10	1.357
C10:C11	1.398
C11:N12	1.332
N12:N13	1.324
N13:C14	1.344
C14-B15	1.575
B15-O16	1.358
B15-O17	1.352
C14:C18	1.391
C8-C3	1.517
C18:C10	1.379

angle	value (degrees)
O1-N2-C3	107.1
N2-C3-C4	111.1
N2-C3-C8	107.7
C4-C3-C8	108.5
C3-C4-C5	110.3
C4-C5-C6	109.9
C5-C6-O7	110.6
C6-O7-C8	111.3
O7-C8-O9	107.9
O7-C8-C3	111.3
O9-C8-C3	107.7
C8-O9-C10	117.9
O9-C10-C11	125.0
O9-C10-C18	117.8